Bonds broken and formed (calculated, isolated molecules, 298.15 K, bond dissociation enthalpies in kcal/mol, from a machine-learned potential, ±0.5 kcal/mol)

Cc1ncnn1C(=O)O + chlorine, ClCl -> chloromethane, CCl + O=C(O)n1ncnc1Cl
Broken: C-C in Cc1ncnn1C(=O)O 115.6, Cl-Cl in chlorine, ClCl 57.8
Formed: C-Cl in chloromethane, CCl 83.6, C-Cl in O=C(O)n1ncnc1Cl 98.2
ΔH = 173.4 - 181.8 = -8.4 kcal/mol